Bond dissociation enthalpies of C#CC(C=C)NC=C (computed, isolated molecules, 298.15 K, machine-learned potential, ±0.02 eV)

bond: radicals formed | bond dissociation enthalpy (eV)
- C-N: C#C[CH]C=C + C=C[NH] | 2.123
- C-H: C#C[C](C=C)NC=C + [H] | 3.042
- C-C: C#C[CH]NC=C + [CH]=C | 3.489
- N-H: C#CC(C=C)[N]C=C + [H] | 3.772
- C-C: [C]#C + C=C[CH]NC=C | 4.362
- C-N: C#CC([NH])C=C + [CH]=C | 4.370
- C-H: C#CC(C=C)N[C]=C + [H] | 4.656
- C-H: C#CC([C]=C)NC=C + [H] | 4.785
- C-H: [CH]=CC(C#C)NC=C + [H] | 4.858
- C-H: [CH]=CNC(C#C)C=C + [H] | 4.922
- C-H: [C]#CC(C=C)NC=C + [H] | 5.748